Calculated positions (Å), a relaxed molecule. Atoms in the order of the SMILES, hydrogens last

C=CC[SiH2]OCCOC

C1: at (0.738, 2.253, -2.109)
C2: at (1.618, 1.857, -1.187)
C3: at (1.266, 1.437, 0.204)
Si4: at (1.665, -0.363, 0.530)
O5: at (0.975, -1.381, -0.556)
C6: at (-0.341, -1.312, -1.061)
C7: at (-1.367, -1.553, 0.015)
O8: at (-1.311, -0.458, 0.904)
C9: at (-2.031, -0.695, 2.093)
H10: at (-0.317, 2.325, -1.881)
H11: at (1.054, 2.520, -3.106)
H12: at (2.667, 1.806, -1.458)
H13: at (0.210, 1.616, 0.410)
H14: at (1.848, 2.012, 0.932)
H15: at (1.322, -0.705, 1.926)
H16: at (3.115, -0.576, 0.346)
H17: at (-0.521, -0.337, -1.520)
H18: at (-0.436, -2.077, -1.831)
H19: at (-1.136, -2.484, 0.546)
H20: at (-2.367, -1.640, -0.425)
H21: at (-1.631, -1.562, 2.626)
H22: at (-3.091, -0.866, 1.884)
H23: at (-1.928, 0.188, 2.716)